A distorted molecule: calculated positions (Å), displacements from the relaxed shape (Å), forces (eV/Å, ±0.009) and work on the way back, half of force times distance (eV); atoms in the order of the SMILES, hydrogens last

O=CN1CCN([N+](=O)[O-])CC1:

atom x y z dx dy dz Fx Fy Fz work
O1 0.675 -2.205 2.569 0.000 0.000 0.000 0.011 0.033 -0.016 0.000
C2 1.163 -1.232 2.032 0.000 0.000 0.000 -0.008 -0.025 0.010 0.000
N3 0.473 -0.310 1.314 0.000 0.000 0.000 -0.013 -0.004 0.024 0.000
C4 1.105 0.794 0.635 0.000 0.000 0.000 0.017 -0.004 0.005 0.000
C5 0.845 0.721 -0.861 0.000 0.000 0.000 0.000 0.018 0.010 0.000
N6 -0.597 0.614 -1.069 0.000 0.000 0.000 -0.009 -0.166 0.052 0.000
N7 -0.983 0.777 -2.403 0.000 0.000 0.000 -0.044 0.004 -0.030 0.000
O8 -2.067 0.324 -2.723 0.000 0.000 0.000 0.011 0.003 0.004 0.000
O9 -0.228 1.403 -3.124 0.000 0.000 0.000 0.012 0.004 -0.002 0.000
C10 -1.231 -0.529 -0.409 0.000 0.000 0.000 0.865 -1.849 -0.884 0.000
C11 -0.947 -0.446 1.080 0.000 0.000 0.000 0.083 -0.113 -0.029 0.000
H12 2.237 -1.000 2.082 0.000 0.000 0.000 -0.005 0.000 0.001 0.000
H13 0.713 1.738 1.023 0.000 0.000 0.000 0.006 0.001 -0.003 0.000
H14 2.178 0.763 0.820 0.000 0.000 0.000 -0.017 0.004 -0.001 0.000
H15 1.357 -0.145 -1.292 0.000 0.000 0.000 -0.009 -0.015 -0.008 0.000
H16 1.200 1.620 -1.351 0.000 0.000 0.000 -0.002 0.010 -0.004 0.000
H17 -0.798 -1.560 -0.858 0.039 -0.094 -0.041 -0.908 2.148 0.947 0.138
H18 -2.298 -0.487 -0.593 0.000 0.000 0.000 0.027 -0.079 -0.056 0.000
H19 -1.470 0.414 1.504 0.000 0.000 0.000 -0.011 0.026 -0.015 0.000
H20 -1.282 -1.350 1.581 0.000 0.000 0.000 -0.007 0.003 -0.005 0.000

Sum of the work: 0.138 eV. Energy above the relaxed shape: 0.153 eV